Reaction enthalpies from bond strengths, computed (isolated molecules, 298.15 K, bond dissociation enthalpies in kcal/mol, ±0.5 kcal/mol):

COCC(=N)OCc1ccc([N+](=O)[O-])cc1 + ammonia, N -> NCc1ccc([N+](=O)[O-])cc1 + COCC(=N)O; broken C-O in COCC(=N)OCc1ccc([N+](=O)[O-])cc1 69.3, N-H in ammonia, N 107.2; formed C-N in NCc1ccc([N+](=O)[O-])cc1 72.8, O-H in COCC(=N)O 103.5; ΔH 176.5 - 176.3 = 0.2 kcal/mol

COCCOC(=N)CC#N + hydrogen peroxide, OO -> N#CCC(=N)O + COCCOO; broken C-O in COCCOC(=N)CC#N 100.3, O-O in hydrogen peroxide, OO 50.1; formed C-O in N#CCC(=N)O 109.7, O-O in COCCOO 45.0; ΔH 150.4 - 154.7 = -4.3 kcal/mol

COCOC(C)=N + hydrogen bromide, Br -> COCBr + CC(=N)O; broken C-O in COCOC(C)=N 80.4, Br-H in hydrogen bromide, Br 87.2; formed C-Br in COCBr 69.3, O-H in CC(=N)O 100.8; ΔH 167.6 - 170.1 = -2.5 kcal/mol